Geometry (calculated, isolated molecules, Å, at the energy minimum)

O=C(/C=C/[C@H](O)C1CCC1)c1ccco1, C12H14O3

29
O=C(/C=C/[C@H](O)C1CCC1)c1ccco1
O -2.0002 1.1635 -2.1143
C -2.0373 0.5364 -1.0686
C -0.9113 -0.2947 -0.5812
C 0.2233 -0.3545 -1.2833
C 1.4402 -1.1283 -0.8855
O 1.2125 -1.9938 0.2134
C 2.5561 -0.1703 -0.5036
C 3.8872 -0.7456 0.0267
C 3.9474 0.4460 1.0082
C 2.4270 0.6363 0.8073
C -3.2441 0.5947 -0.2361
C -4.4202 1.2602 -0.4134
C -5.2270 0.9541 0.7182
C -4.4814 0.1262 1.4972
O -3.2730 -0.1063 0.9370
H -1.0273 -0.8308 0.3497
H 0.2896 0.2210 -2.2012
H 1.7780 -1.7101 -1.7535
H 0.5417 -2.6301 -0.0431
H 2.7399 0.5007 -1.3449
H 4.7026 -0.8688 -0.6830
H 3.7115 -1.6820 0.5524
H 4.5090 1.2781 0.5860
H 4.3030 0.2515 2.0170
H 1.8578 0.0731 1.5445
H 2.0387 1.6499 0.7427
H -4.6558 1.8853 -1.2556
H -6.2235 1.2976 0.9289
H -4.6646 -0.3593 2.4378

Rotational constants (GHz): 1.431, 0.244, 0.234

COc1cc(OC)cc(N(C)C)c1, C10H15NO2

28
COc1cc(OC)cc(N(C)C)c1
C -1.6452 -2.5480 -1.9765
O -0.3280 -2.0434 -2.0443
C 0.0287 -1.1053 -1.1234
C 1.3362 -0.6293 -1.2573
C 1.7665 0.3388 -0.3671
O 3.0094 0.8919 -0.3972
C 3.8896 0.4294 -1.4017
C 0.9329 0.8289 0.6403
C -0.3615 0.3319 0.7787
N -1.1884 0.7665 1.8089
C -2.6145 0.5631 1.6612
C -0.8042 1.9785 2.5012
C -0.8216 -0.6437 -0.1332
H -2.3805 -1.7528 -2.1120
H -1.7326 -3.2633 -2.7877
H -1.8287 -3.0527 -1.0263
H 1.9513 -1.0239 -2.0488
H 4.8144 0.9803 -1.2652
H 3.4911 0.6272 -2.3980
H 4.0825 -0.6393 -1.2956
H 1.3331 1.5896 1.2894
H -2.8539 -0.4983 1.6336
H -3.0185 1.0334 0.7564
H -3.1164 0.9873 2.5264
H 0.1619 1.8513 2.9852
H -0.7441 2.8460 1.8331
H -1.5371 2.1844 3.2765
H -1.8224 -1.0284 -0.0568

Rotational constants (GHz): 0.856, 0.663, 0.378

O=C(NCC(F)(F)F)c1cccc([N+](=O)[O-])c1, C9H7F3N2O3

24
O=C(NCC(F)(F)F)c1cccc([N+](=O)[O-])c1
O -2.3556 0.6840 0.3007
C -1.3029 0.1726 -0.0279
N -1.2343 -1.0458 -0.6407
C -2.4185 -1.8351 -0.8375
C -2.5155 -2.9489 0.1801
F -1.4482 -3.7601 0.1030
F -3.6020 -3.6907 -0.0380
F -2.5709 -2.4882 1.4274
C 0.0067 0.8599 0.2067
C 0.0373 1.8627 1.1759
C 1.2155 2.5458 1.4460
C 2.3768 2.2467 0.7427
C 2.3201 1.2575 -0.2246
N 3.5346 0.9385 -0.9885
O 4.5490 1.5630 -0.7225
O 3.4526 0.0656 -1.8404
C 1.1601 0.5552 -0.5090
H -0.3414 -1.4941 -0.7391
H -2.4277 -2.2893 -1.8263
H -3.2827 -1.1868 -0.7221
H -0.8771 2.0920 1.7031
H 1.2326 3.3159 2.2027
H 3.3065 2.7614 0.9254
H 1.1849 -0.1817 -1.2971

Rotational constants (GHz): 0.926, 0.210, 0.184